# Enthalpies of isomers (computed, isolated molecules, 298.15 K)

## C10H15NOS (±2 kJ/mol)

| isomer | relative enthalpy (kJ/mol) |
| --- | --- |
| CS[C@](N)(O)Cc1ccc(C)cc1 | 0 |
| CC(C)(C)/C(Cc1cccs1)=N/O | 168 |
| COCCN(C)/C=C/c1cccs1 | 174 |
| COc1ccc(C[C@H](N)SC)cc1 | 70 |
| CN(/C=C/c1cccs1)CCCO | 130 |
| CN(/C=C/CCO)Cc1cccs1 | 141 |

## C8H12O4 (±2 kJ/mol)

| isomer | relative enthalpy (kJ/mol) |
| --- | --- |
| CC(=O)CC(=O)CC(=O)CCO | 77 |
| COC(=O)CO[C@H]1CO[C@H]2C[C@@H]12 | 229 |
| CC(=O)COC(=O)[C@H](O)C1CC1 | 131 |
| COC(=O)C(=O)C(=O)C(C)(C)C | 97 |
| CC(=O)[C@H](O)C(=O)OCC1CC1 | 134 |
| CC(C)C(=O)CC(=O)CC(=O)O | 0 |

## C2H5N3O4 (±1.7 kJ/mol)

| isomer | relative enthalpy (kJ/mol) |
| --- | --- |
| NCN(C(=O)O)[N+](=O)[O-] | 0 |
| O=[N+]([O-])CNC[N+](=O)[O-] | 273 |
| CN(C[N+](=O)[O-])[N+](=O)[O-] | 325 |
| O=C(NCO)N[N+](=O)[O-] | 0 |
| CONC(=O)N[N+](=O)[O-] | 201 |

## C8H10O (±0.8 kJ/mol)

| isomer | relative enthalpy (kJ/mol) |
| --- | --- |
| C#C[C@H](O)/C=C\C(=C)C | 16 |
| C#C[C@H](O)/C=C/C(=C)C | 0 |

## C9H12O3 (±0.9 kJ/mol)

| isomer | relative enthalpy (kJ/mol) |
| --- | --- |
| O=CCOC(=O)/C=C\C1CCC1 | 7 |
| O=CCOC(=O)/C=C/C1CCC1 | 0 |

## C4H5BrN2O2 (±0.8 kJ/mol)

| isomer | relative enthalpy (kJ/mol) |
| --- | --- |
| NC(=O)[C@H]1NC(=O)[C@H]1Br | 0 |
| NC(=O)[C@H]1NC(=O)[C@@H]1Br | 0 |

## C9H18O (±0.8 kJ/mol)

| isomer | relative enthalpy (kJ/mol) |
| --- | --- |
| CO[C@H]1CCC[C@@H]1C(C)C | 0 |
| CO[C@H]1CCC[C@H]1C(C)C | 1 |

## C9H15NO2 (±2 kJ/mol)

| isomer | relative enthalpy (kJ/mol) |
| --- | --- |
| O=C(O)N1CCC(C2CC2)CC1 | 34 |
| C=CN1CCC(C(=O)OC)CC1 | 90 |
| O=C(O)C1CCN(C2CC2)CC1 | 85 |
| CC(=O)C1CCN(C(C)=O)CC1 | 0 |
| C=CC1CCN(OC(C)=O)CC1 | 206 |